## Proton affinities of COC=CC(=O)OCc1ccccc1 (calculated, gas phase, 298.15 K, from a machine-learned potential, ±0.03 eV)

ion formed: atom; proton affinity (eV)
COC=CC(=[OH+])OCc1ccccc1: O; 9.302
COC=CC(=O)[OH+]Cc1ccccc1: O; 8.506